Proton affinities (computed, gas phase, 298.15 K, machine-learned potential, ±2 kJ/mol):

O=C(NCCl)c1cccc(O)c1:

| ion formed | atom | proton affinity (kJ/mol) |
| --- | --- | --- |
| Oc1cccc(C(=[OH+])NCCl)c1 | O | 880.7 |
| O=C(NCCl)c1cccc([OH2+])c1 | O | 728.4 |

OCCC1CCC1CCl:

| ion formed | atom | proton affinity (kJ/mol) |
| --- | --- | --- |
| [OH2+]CCC1CCC1CCl | O | 839.5 |

C#Cc1cccc(F)c1OC(C)=O:

| ion formed | atom | proton affinity (kJ/mol) |
| --- | --- | --- |
| C#Cc1cccc(F)c1OC(C)=[OH+] | O | 826.3 |

CC(C)(C)COC(=O)CN:

| ion formed | atom | proton affinity (kJ/mol) |
| --- | --- | --- |
| CC(C)(C)COC(=O)C[NH3+] | N | 913.2 |
| CC(C)(C)COC(=[OH+])CN | O | 887.2 |

CCOC(=O)NCc1ccccc1:

| ion formed | atom | proton affinity (kJ/mol) |
| --- | --- | --- |
| CCOC(=[OH+])NCc1ccccc1 | O | 898.4 |
| CC[OH+]C(=O)NCc1ccccc1 | O | 801.0 |

C=CC(CF)S(C)=O:

| ion formed | atom | proton affinity (kJ/mol) |
| --- | --- | --- |
| C=CC(CF)S(C)=[OH+] | O | 892.2 |

NCC(O)CC1CC1:

| ion formed | atom | proton affinity (kJ/mol) |
| --- | --- | --- |
| [NH3+]CC(O)CC1CC1 | N | 946.1 |